## Electron affinities of radicals, computed (gas phase, 298.15 K, ±2 kJ/mol)

{"radical": "CP(C)C1OC1c1ccc([NH])cc1", "anion": "CP(C)C1OC1c1ccc([NH-])cc1", "electron_affinity_kj_per_mol": 181.8}
{"radical": "[CH2]C(=O)Nc1ccc(F)o1", "anion": "[CH2-]C(=O)Nc1ccc(F)o1", "electron_affinity_kj_per_mol": 193.6}
{"radical": "[CH2]C(=O)c1cccc(C(C)(C)C)n1", "anion": "[CH2-]C(=O)c1cccc(C(C)(C)C)n1", "electron_affinity_kj_per_mol": 196.7}
{"radical": "CC(=O)[N]c1ccc(F)o1", "anion": "CC(=O)[N-]c1ccc(F)o1", "electron_affinity_kj_per_mol": 239.8}
{"radical": "[O]C1CCC(O)C1", "anion": "[O-]C1CCC(O)C1", "electron_affinity_kj_per_mol": 241.3}
{"radical": "FCOC1=CC=N[N]1", "anion": "FCOc1ccn[n-]1", "electron_affinity_kj_per_mol": 278.1}
{"radical": "N#CC1=CC(Cc2ccccc2)=N[N]1", "anion": "N#Cc1cc(Cc2ccccc2)n[n-]1", "electron_affinity_kj_per_mol": 363.6}